Computed electron affinities of radicals (isolated molecules, 298.15 K, machine-learned potential, ±1.9 kJ/mol):

{"radical": "[O]C(=O)CNB(O)O", "anion": "O=C([O-])CNB(O)O", "electron_affinity_kj_per_mol": 395}
{"radical": "O=C(O)[CH]NB(O)O", "anion": "O=C(O)[CH-]NB(O)O", "electron_affinity_kj_per_mol": 145}
{"radical": "O=C(O)C[N]B(O)O", "anion": "O=C(O)C[N-]B(O)O", "electron_affinity_kj_per_mol": 222}
{"radical": "[O]B(O)NCC(=O)O", "anion": "O=C(O)CNB([O-])O", "electron_affinity_kj_per_mol": 348}
{"radical": "[S]C1=CC1", "anion": "[S-]C1=CC1", "electron_affinity_kj_per_mol": 231}